## Computed enthalpies of homolysis (isolated molecules, 298.15 K, some bonds left out, from a machine-learned potential, ±2 kJ/mol)

### Nc1ccc(C2C=COC2)cc1

| bond | radicals formed | enthalpy of homolysis (kJ/mol) |
| --- | --- | --- |
| C-H | Nc1ccc(C2[C]=COC2)cc1 + [H] | 496.4 |
| C-H | Nc1ccc(C2C=[C]OC2)cc1 + [H] | 484.7 |
| C-H | Nc1[c]cc(C2C=COC2)cc1 + [H] | 472.5 |
| C-H | Nc1c[c]c(C2C=COC2)cc1 + [H] | 471.4 |
| C-N | [NH2] + [c]1ccc(C2C=COC2)cc1 | 435.4 |
| C-H | Nc1ccc(C2[CH]OC=C2)cc1 + [H] | 393.7 |
| N-H | [NH]c1ccc(C2C=COC2)cc1 + [H] | 377.3 |
| C-C | Nc1cc[c]cc1 + [CH]1C=COC1 | 360.7 |
| C-H | Nc1ccc([C]2C=COC2)cc1 + [H] | 310.7 |

### O=C(O)C1C=COC1

| bond | radicals formed | enthalpy of homolysis (kJ/mol) |
| --- | --- | --- |
| C-H | O=C(O)C1[C]=COC1 + [H] | 501.5 |
| C-H | O=C(O)C1C=[C]OC1 + [H] | 487.1 |
| C-O | O=[C]C1C=COC1 + [OH] | 457.6 |
| C-H | O=C(O)C1[CH]OC=C1 + [H] | 399.1 |
| C-H | O=C(O)[C]1C=COC1 + [H] | 315.3 |
| C-C | O=[C]O + [CH]1C=COC1 | 311.4 |

### O=C(O)CC1C=COC1

| bond | radicals formed | enthalpy of homolysis (kJ/mol) |
| --- | --- | --- |
| C-H | O=C(O)CC1[C]=COC1 + [H] | 496.4 |
| C-H | O=C(O)CC1C=[C]OC1 + [H] | 485.6 |
| O-H | [O]C(=O)CC1C=COC1 + [H] | 461.1 |
| C-O | O=[C]CC1C=COC1 + [OH] | 457.6 |
| C-H | O=C(O)[CH]C1C=COC1 + [H] | 398.6 |
| C-H | O=C(O)CC1[CH]OC=C1 + [H] | 394.5 |
| C-C | O=[C]O + [CH2]C1C=COC1 | 392.7 |
| C-H | O=C(O)C[C]1C=COC1 + [H] | 346.2 |
| C-C | [CH2]C(=O)O + [CH]1C=COC1 | 289.3 |